Computed geometry (isolated molecules, Å, at the energy minimum)

23
C9H13N
C -1.2449 -0.3928 0.7462
H -1.3004 -0.2561 2.9025
C 0.2541 0.9817 -0.9026
N 1.9784 -0.9603 -3.9136
H -0.3192 -1.5956 2.3031
C 2.3290 -0.4977 -2.9141
H -1.1564 -1.1875 -0.0024
H 3.2059 1.0617 -1.8584
H -3.4041 -0.3076 0.5831
C 1.5777 0.2731 -0.7191
H 0.3121 2.0588 -1.0602
C -0.0513 0.5316 0.5660
C 2.7415 0.0979 -1.6402
H -2.6711 1.1486 1.2548
H -0.1281 1.3738 1.2604
H -2.5662 0.8261 -0.4773
H -2.0781 -1.7017 2.2600
C -1.2325 -1.0263 2.1314
H 1.8859 -0.6791 1.2670
C -2.5470 0.3615 0.5084
C 1.3230 -0.1128 0.5375
H 3.4972 -0.5387 -1.1814
H -0.4055 0.5416 -1.6512
SMILES: CC(C)[C@H]1C=C(CC#N)C1

22
C8H12O2
H -0.0719 -1.2955 1.8774
H 1.9777 -1.6707 -1.0903
H -0.4964 -3.0154 1.7425
H -2.2969 2.4550 1.0385
H -1.2144 -1.8310 0.6297
C 0.2210 1.5471 -0.8614
O 0.7686 -2.3813 0.3124
H -0.4140 -1.6818 -1.9983
C 1.2323 1.1307 0.1650
H 1.6308 1.9255 0.7840
H -1.1682 0.6165 -2.2904
H 2.3847 -0.3729 1.0762
O -0.7917 2.3759 -0.2937
C 1.1461 -1.2733 -0.5027
C -0.3119 -2.1038 1.1823
H -2.0923 0.8577 0.2883
H -0.9569 1.4014 1.5388
C -0.3701 0.3810 -1.5965
C 0.0419 -0.8754 -1.4368
C -1.5689 1.7268 0.6941
H 0.7057 2.2092 -1.5836
C 1.6449 -0.1258 0.3244
SMILES: CO[C@@H]1C=C[C@H](OC)C=C1